# Isomers, calculated (isolated molecules, 298.15 K, ±1 kJ/mol)

## C6H13NO

isomer: enthalpy above the lowest of these (kJ/mol)
CC/C(CCO)=N\C: 0
CC/C(CCO)=N/C: 15

## C4H4N2

c1cncnc1: 0
c1cnccn1: 18
N#CCCC#N: 21
CC(C#N)C#N: 40
c1ccnnc1: 92
[C-]#[N+]CCC#N: 116
C=C/C=N/C#N: 117
N#CC=C=CN: 164
C#CCN=C=N: 226
CC#CC=[N+]=[N-]: 285
C#CC(C)=[N+]=[N-]: 297
C#CCC=[N+]=[N-]: 319

## C6H7ClO3

CC(=O)CC(=O)/C=C(\O)Cl: 0
CC(=O)CC(=O)/C=C(/O)Cl: 47

## C13H8F3N3O5

O=C(O)c1ccc(/C(=C\N=C\c2ncon2)OC(F)(F)F)cc1O: 0
O=C(O)c1ccc(/C(=C/N=C/c2ncon2)OC(F)(F)F)cc1O: 5
O=C(O)c1ccc(/C(=C/N=C\c2ncon2)OC(F)(F)F)cc1O: 10
O=C(O)c1ccc(/C(=C\N=C/c2ncon2)OC(F)(F)F)cc1O: 11

## C8H14N2

N#C[C@@H]1CC[C@@H](CN)CC1: 0
N#C[C@@H]1CC[C@H](CN)CC1: 6

## C16H14O2

O=C(/C=C(\O)c1ccccc1)Cc1ccccc1: 0
O=C(/C=C(/O)c1ccccc1)Cc1ccccc1: 56